Geometry (calculated, gas phase, Å, at the energy minimum)

17
C5H5N3O4
N 1.886 0.106 1.408
H 2.428 0.937 1.221
C 0.995 -1.582 -0.205
N 1.299 0.265 2.688
C -1.736 0.383 -1.706
C -0.600 -0.254 -1.009
H 1.646 -2.413 -0.005
H -0.442 -2.257 -1.811
O 0.078 0.458 -0.065
C 1.047 -0.375 0.411
C -0.081 -1.503 -1.135
O 1.861 1.061 3.411
H -2.820 2.095 -1.717
O 0.342 -0.427 2.944
N -2.011 1.653 -1.323
H -1.544 2.072 -0.541
O -2.348 -0.219 -2.567
SMILES: NC(=O)c1ccc(N[N+](=O)[O-])o1

15
C5H4N2O4
N -2.164 1.527 0.599
C 0.855 -1.108 0.284
H -2.086 0.799 1.283
H -2.904 2.201 0.661
C -1.274 1.646 -0.412
O 2.055 -2.906 0.918
O -0.206 -0.330 0.547
O -1.307 2.509 -1.267
C 1.542 -0.705 -0.815
H 1.057 1.055 -2.136
O 0.299 -2.367 2.095
C -0.207 0.623 -0.429
H 2.422 -1.173 -1.215
N 1.082 -2.209 1.171
C 0.837 0.439 -1.284
SMILES: NC(=O)c1ccc([N+](=O)[O-])o1

21
C9H9NO2
H -0.318 3.392 -0.394
C -0.473 -0.507 0.055
C 1.398 -2.943 -1.927
C 0.455 -3.646 -1.255
O 0.018 0.750 -0.129
C 0.181 -1.561 -0.672
H -2.093 -1.339 1.238
C -0.338 3.025 0.633
N 0.959 3.318 1.241
C -1.522 -0.486 0.920
C -1.688 0.883 1.301
H -1.106 3.589 1.159
H 1.783 -0.719 -1.876
H -2.419 1.291 1.976
H 1.685 2.813 0.749
C 1.223 -1.575 -1.548
H 2.126 -3.347 -2.608
H 0.194 -4.687 -1.217
O -0.301 -2.818 -0.481
H 0.971 2.976 2.193
C -0.736 1.591 0.641
SMILES: NCc1ccc(-c2ccco2)o1

17
C6H7F2NO
N 1.729 -1.647 1.660
H -1.716 0.441 1.925
F 1.268 1.787 -2.372
H 1.907 -0.814 2.206
C -0.269 -0.554 0.649
H -1.882 2.179 -0.202
C -0.400 0.834 -1.036
H -0.055 0.535 -3.146
C -1.266 1.303 -0.107
C -0.007 1.310 -2.383
H 2.261 -1.549 0.806
C 0.305 -1.738 1.346
O 0.214 -0.299 -0.603
H -0.251 -1.886 2.270
C -1.176 0.395 0.997
H 0.154 -2.628 0.734
F -0.818 2.331 -2.744
SMILES: NCc1ccc(C(F)F)o1

24
C9H13NO
H -1.487 -0.586 -1.729
C -0.130 -0.723 2.014
H -3.628 1.523 -1.122
H -2.409 0.435 0.998
H 3.571 -1.774 0.606
H -0.783 -0.732 2.869
H 3.020 0.506 -1.143
C -1.652 0.381 0.215
H -1.721 2.645 0.068
C 1.632 -0.981 0.663
C -1.542 1.744 -0.515
O 0.627 -0.395 -0.055
N 3.612 -0.006 -0.501
H -3.068 -0.924 -0.987
H 1.805 -1.651 2.719
C 1.219 -1.201 1.936
C -0.442 -0.242 0.784
C -2.637 1.256 -1.486
H -0.579 1.821 -1.017
C 2.913 -1.212 -0.056
H -2.552 1.533 -2.533
H 2.735 -1.834 -0.934
H 3.764 0.606 0.291
C -2.272 -0.190 -1.087
SMILES: NCc1ccc(C2CCC2)o1

19
C7H9NO2
C -0.379 -0.585 1.094
H 1.725 1.368 -1.605
H -2.542 -0.427 1.145
H -0.122 -0.292 -3.471
C 0.112 -1.263 2.325
H -0.755 -1.636 2.868
H -2.153 0.882 -1.251
C 0.612 0.479 -3.280
C -1.414 0.445 -0.605
H 0.715 -2.129 2.051
C -0.076 0.452 -0.816
H 1.736 -0.106 2.741
O 0.068 1.739 -2.881
C -1.609 -0.233 0.644
C 0.762 0.971 -1.905
H 0.384 0.397 3.476
O 0.576 -0.170 0.207
N 0.910 -0.431 3.225
H 1.450 0.539 -3.962
SMILES: NCc1ccc([C@H]2CO2)o1